## Conformers (calculated, gas phase, atoms numbered as in the SMILES, hydrogens last, from a machine-learned potential, ±0.4 kJ/mol)

### OCC/C(CO)=N/O

| conformer | shape | relative energy (kJ/mol) |
| --- | --- | --- |
| 1 | H9-O1-C2-C3 176°; O1-C2-C3-C4 -62°; C2-C3-C4-C5 80°; C3-C4-C5-O6 9°; C4-C5-O6-H16 -64°; hydrogen bond O6-H···O1 1.93 Å | 0.0 |
| 2 | H9-O1-C2-C3 72°; O1-C2-C3-C4 -62°; C2-C3-C4-C5 72°; C3-C4-C5-O6 -100°; C4-C5-O6-H16 -65°; hydrogen bond O1-H···O6 2.05 Å; hydrogen bond O6-H···O8 2.29 Å | 0.6 |
| 3 | H9-O1-C2-C3 66°; O1-C2-C3-C4 -64°; C2-C3-C4-C5 -177°; C3-C4-C5-O6 116°; C4-C5-O6-H16 62°; hydrogen bond O1-H···N7 2.20 Å; hydrogen bond O6-H···O8 2.12 Å | 2.8 |
| 4 | H9-O1-C2-C3 73°; O1-C2-C3-C4 -52°; C2-C3-C4-C5 -49°; C3-C4-C5-O6 101°; C4-C5-O6-H16 67°; hydrogen bond O1-H···O6 2.18 Å; hydrogen bond O6-H···O8 2.26 Å | 4.4 |
| 5 | H9-O1-C2-C3 -176°; O1-C2-C3-C4 -70°; C2-C3-C4-C5 75°; C3-C4-C5-O6 -82°; C4-C5-O6-H16 62°; hydrogen bond O6-H···O1 1.90 Å | 11.1 |

17
OCC/C(CO)=N/O conformer 1, 0.0 kJ/mol
O -0.622 -1.608 -1.173
C 0.663 -1.626 -0.547
C 0.593 -0.803 0.726
C 0.264 0.638 0.468
C -1.158 1.088 0.227
O -2.114 0.083 0.465
N 1.257 1.442 0.449
O 0.823 2.754 0.164
H -0.569 -2.069 -2.011
H 0.948 -2.652 -0.307
H 1.411 -1.197 -1.217
H 1.567 -0.849 1.210
H -0.153 -1.233 1.395
H -1.226 1.485 -0.790
H -1.378 1.913 0.901
H -1.949 -0.618 -0.175
H 1.642 3.251 0.214

17
OCC/C(CO)=N/O conformer 2, 0.6 kJ/mol
O 1.819 0.840 -1.053
C 1.952 0.084 0.133
C 0.946 -1.065 0.236
C -0.458 -0.548 0.259
C -1.082 0.019 -0.990
O -1.036 1.445 -0.959
N -1.039 -0.495 1.398
O -2.299 0.140 1.286
H 1.015 1.370 -0.992
H 1.857 0.720 1.017
H 2.960 -0.327 0.121
H 1.138 -1.623 1.152
H 1.079 -1.731 -0.618
H -0.511 -0.284 -1.862
H -2.108 -0.333 -1.087
H -1.593 1.717 -0.223
H -2.639 0.072 2.180

17
OCC/C(CO)=N/O conformer 3, 2.8 kJ/mol
O 0.151 -1.006 -2.505
C 1.216 -0.861 -1.587
C 0.769 -1.001 -0.142
C -0.185 0.054 0.330
C -0.642 0.048 1.768
O -0.212 1.197 2.470
N -0.573 0.933 -0.513
O -1.457 1.857 0.090
H -0.432 -0.256 -2.353
H 1.720 0.099 -1.723
H 1.928 -1.651 -1.819
H 1.643 -0.973 0.515
H 0.299 -1.977 0.006
H -1.731 -0.049 1.791
H -0.210 -0.807 2.282
H -0.612 1.951 2.028
H -1.672 2.444 -0.638

17
OCC/C(CO)=N/O conformer 4, 4.4 kJ/mol
O 0.586 -0.219 -2.120
C 0.678 -1.327 -1.250
C -0.457 -1.370 -0.224
C -0.565 -0.068 0.504
C 0.659 0.569 1.110
O 1.123 1.620 0.266
N -1.693 0.533 0.467
O -1.608 1.794 1.106
H 0.824 0.567 -1.615
H 0.629 -2.219 -1.872
H 1.647 -1.338 -0.742
H -0.255 -2.178 0.485
H -1.407 -1.572 -0.716
H 1.469 -0.151 1.178
H 0.434 0.940 2.109
H 0.441 2.299 0.292
H -2.505 2.122 1.022

### Cc1ccc(COCCC(=O)O)cc1

| conformer | shape | relative energy (kJ/mol) |
| --- | --- | --- |
| 1 | C4-C5-C6-O7 -145°; C5-C6-O7-C8 67°; C6-O7-C8-C9 -180°; O7-C8-C9-C10 68°; C8-C9-C10-O11 28° | 0.0 |
| 2 | C4-C5-C6-O7 52°; C5-C6-O7-C8 66°; C6-O7-C8-C9 173°; O7-C8-C9-C10 -69°; C8-C9-C10-O11 -36° | 1.0 |
| 3 | C4-C5-C6-O7 -63°; C5-C6-O7-C8 -64°; C6-O7-C8-C9 -174°; O7-C8-C9-C10 66°; C8-C9-C10-O11 139°; hydrogen bond O12-H···O7 1.81 Å | 3.4 |
| 4 | C4-C5-C6-O7 -128°; C5-C6-O7-C8 67°; C6-O7-C8-C9 -179°; O7-C8-C9-C10 60°; C8-C9-C10-O11 -132° | 3.6 |
| 5 | C4-C5-C6-O7 -49°; C5-C6-O7-C8 172°; C6-O7-C8-C9 -169°; O7-C8-C9-C10 68°; C8-C9-C10-O11 27° | 3.6 |

### C=Cc1ccc(CO)o1

| conformer | shape | relative energy (kJ/mol) |
| --- | --- | --- |
| 1 | C1-C2-C3-C4 -179°; C5-C6-C7-O8 -112°; C6-C7-O8-H17 -57° | 0.0 |
| 2 | C1-C2-C3-C4 1°; C5-C6-C7-O8 -111°; C6-C7-O8-H17 -58° | 5.6 |
| 3 | C1-C2-C3-C4 -180°; C5-C6-C7-O8 0°; C6-C7-O8-H17 179° | 6.7 |
| 4 | C1-C2-C3-C4 0°; C5-C6-C7-O8 -1°; C6-C7-O8-H17 179° | 12.5 |

17
C=Cc1ccc(CO)o1 conformer 1, 0.0 kJ/mol
C 2.402 -1.188 -1.338
C 1.760 -0.037 -1.565
C 0.568 0.394 -0.875
C -0.197 1.515 -0.995
C -1.254 1.391 -0.042
C -1.063 0.205 0.587
C -1.768 -0.512 1.677
O -1.001 -0.592 2.871
O 0.045 -0.420 0.089
H 3.291 -1.442 -1.894
H 2.048 -1.890 -0.598
H 2.126 0.655 -2.312
H -0.020 2.324 -1.682
H -2.046 2.090 0.158
H -2.052 -1.512 1.338
H -2.673 0.033 1.928
H -0.167 -1.014 2.653

17
C=Cc1ccc(CO)o1 conformer 2, 5.6 kJ/mol
C -3.054 -1.364 0.211
C -1.781 -1.353 -0.195
C -0.807 -0.345 0.169
C -0.832 0.775 0.945
C 0.477 1.340 0.884
C 1.212 0.526 0.084
C 2.613 0.548 -0.403
O 2.710 0.796 -1.799
O 0.444 -0.509 -0.359
H -3.725 -2.150 -0.101
H -3.452 -0.595 0.858
H -1.411 -2.137 -0.843
H -1.680 1.150 1.489
H 0.829 2.235 1.366
H 3.108 -0.393 -0.147
H 3.142 1.358 0.091
H 2.206 0.117 -2.251

17
C=Cc1ccc(CO)o1 conformer 3, 6.7 kJ/mol
C -0.160 0.486 3.146
C -0.957 -0.194 2.313
C -0.750 -0.325 0.892
C -1.457 -0.969 -0.078
C -0.765 -0.746 -1.311
C 0.310 0.015 -0.997
C 1.417 0.588 -1.803
O 1.203 0.194 -3.145
O 0.342 0.285 0.336
H -0.381 0.537 4.201
H 0.720 0.997 2.784
H -1.835 -0.702 2.690
H -2.360 -1.532 0.076
H -1.018 -1.097 -2.294
H 2.374 0.215 -1.425
H 1.417 1.677 -1.702
H 1.900 0.570 -3.682

17
C=Cc1ccc(CO)o1 conformer 4, 12.5 kJ/mol
C 1.508 -3.136 -0.342
C 1.354 -1.977 0.307
C 0.450 -0.919 -0.089
C -0.435 -0.742 -1.109
C -1.023 0.548 -0.924
C -0.453 1.061 0.193
C -0.621 2.347 0.917
O -1.578 3.105 0.202
O 0.445 0.190 0.719
H 2.204 -3.879 0.015
H 0.945 -3.365 -1.237
H 1.931 -1.776 1.200
H -0.643 -1.445 -1.896
H -1.765 1.036 -1.529
H 0.341 2.866 0.970
H -0.953 2.150 1.941
H -1.706 3.935 0.661

### Cl[C@H]1CCC[C@@H](C2CC2)O1

| conformer | shape | relative energy (kJ/mol) |
| --- | --- | --- |
| 1 | C5-C6-C7-C8 -155°; Cl1 on C2 equatorial; C7 on C6 equatorial | 0.0 |
| 2 | C5-C6-C7-C8 84°; Cl1 on C2 equatorial; C7 on C6 equatorial | 0.2 |
| 3 | C5-C6-C7-C8 -25°; Cl1 on C2 equatorial; C7 on C6 equatorial | 6.4 |
| 4 | C5-C6-C7-C8 -159° | 9.1 |
| 5 | C5-C6-C7-C8 -63°; Cl1 on C2 axial; C7 on C6 axial | 10.2 |

### N[C@@H]1[C@H]2[C@H](CCO)[C@@H]12

| conformer | shape | relative energy (kJ/mol) |
| --- | --- | --- |
| 1 | H9-N1-C2-C3 -86°; C3-C4-C5-C6 -156°; C4-C5-C6-O7 63°; C5-C6-O7-H18 -54° | 0.0 |
| 2 | H9-N1-C2-C3 30°; C3-C4-C5-C6 85°; C4-C5-C6-O7 -63°; C5-C6-O7-H18 55° | 1.5 |
| 3 | H9-N1-C2-C3 -88°; C3-C4-C5-C6 84°; C4-C5-C6-O7 176°; C5-C6-O7-H18 62° | 5.8 |
| 4 | H9-N1-C2-C3 -87°; C3-C4-C5-C6 84°; C4-C5-C6-O7 180°; C5-C6-O7-H18 -61° | 5.8 |
| 5 | H9-N1-C2-C3 -87°; C3-C4-C5-C6 87°; C4-C5-C6-O7 66°; C5-C6-O7-H18 -176° | 5.8 |

19
N[C@@H]1[C@H]2[C@H](CCO)[C@@H]12 conformer 1, 0.0 kJ/mol
N 3.052 -0.828 -0.543
C 1.633 -0.895 -0.770
C 0.939 0.408 -0.969
C -0.426 0.021 -0.518
C -1.366 1.083 -0.007
C -2.422 0.501 0.918
O -1.868 -0.065 2.094
C 0.767 -0.350 0.315
H 3.548 -0.813 -1.424
H 3.367 -1.647 -0.042
H 1.248 -1.752 -1.327
H 1.375 1.384 -1.082
H -0.917 -0.788 -1.061
H -0.800 1.851 0.524
H -1.869 1.563 -0.850
H -3.014 -0.245 0.377
H -3.101 1.282 1.255
H -1.206 -0.705 1.819
H 1.061 -0.006 1.291

19
N[C@@H]1[C@H]2[C@H](CCO)[C@@H]12 conformer 2, 1.5 kJ/mol
N 2.851 -1.623 -0.024
C 1.716 -0.993 0.584
C 0.445 -0.764 -0.186
C -0.050 0.443 0.553
C -0.974 1.400 -0.155
C -2.426 0.960 -0.057
O -2.663 -0.288 -0.685
C 1.380 0.384 0.148
H 2.879 -1.428 -1.016
H 2.803 -2.626 0.088
H 1.632 -1.231 1.642
H 0.194 -1.099 -1.178
H -0.267 0.313 1.615
H -0.882 2.395 0.288
H -0.689 1.475 -1.206
H -3.072 1.675 -0.562
H -2.728 0.922 0.995
H -2.057 -0.925 -0.297
H 1.908 1.012 -0.548

19
N[C@@H]1[C@H]2[C@H](CCO)[C@@H]12 conformer 3, 5.8 kJ/mol
N 0.401 3.229 0.756
C -0.346 1.999 0.773
C 0.445 0.750 0.576
C -0.630 -0.113 -0.000
C -0.227 -1.281 -0.862
C 0.123 -2.502 -0.029
O 0.425 -3.637 -0.825
C -0.427 1.268 -0.524
H 0.741 3.445 1.683
H -0.194 3.996 0.475
H -1.213 1.942 1.434
H 1.513 0.631 0.562
H -1.512 -0.289 0.616
H -1.034 -1.546 -1.546
H 0.637 -0.996 -1.470
H -0.730 -2.793 0.583
H 0.950 -2.269 0.648
H 1.199 -3.433 -1.352
H -0.122 1.600 -1.499

19
N[C@@H]1[C@H]2[C@H](CCO)[C@@H]12 conformer 4, 5.8 kJ/mol
N -2.982 -0.192 1.560
C -2.130 0.084 0.434
C -0.805 -0.598 0.430
C -0.051 0.383 -0.408
C 1.449 0.438 -0.277
C 2.123 -0.619 -1.135
O 3.537 -0.587 -1.035
C -0.894 0.866 0.723
H -3.538 -1.018 1.384
H -3.628 0.572 1.705
H -2.607 0.249 -0.534
H -0.446 -1.375 1.080
H -0.424 0.563 -1.417
H 1.806 1.426 -0.581
H 1.739 0.294 0.765
H 1.804 -0.511 -2.177
H 1.826 -1.613 -0.803
H 3.839 0.268 -1.346
H -0.615 1.370 1.630

### O=C(O)/C=C/[C@H]1C[C@@H]1c1ccco1

| conformer | shape | relative energy (kJ/mol) |
| --- | --- | --- |
| 1 | O1-C2-O3-H14 0°; O1-C2-C4-C5 -180°; C4-C5-C6-C7 146°; C7-C8-C9-C10 18° | 0.0 |
| 2 | O1-C2-O3-H14 0°; O1-C2-C4-C5 -1°; C4-C5-C6-C7 -25°; C7-C8-C9-C10 16° | 4.5 |
| 3 | O1-C2-O3-H14 1°; O1-C2-C4-C5 -179°; C4-C5-C6-C7 1°; C7-C8-C9-C10 16° | 5.6 |
| 4 | O1-C2-O3-H14 0°; O1-C2-C4-C5 -1°; C4-C5-C6-C7 -84°; C7-C8-C9-C10 -95° | 7.3 |